Bond strengths, computed (gas phase, 298.15 K, from a machine-learned potential, ±0.02 eV)

CN1CCC(C#N)C1

| bond | radicals formed | bond dissociation enthalpy (eV) |
| --- | --- | --- |
| C-N | [CH3] (methyl radical) + N#CC1CC[N]C1 | 3.383 |
| C-H | CN1CC[C](C#N)C1 + [H] (hydrogen atom) | 3.873 |
| C-H | CN1[CH]CC(C#N)C1 + [H] (hydrogen atom) | 3.958 |
| C-H | CN1[CH]C(C#N)CC1 + [H] (hydrogen atom) | 3.961 |
| C-H | [CH2]N1CCC(C#N)C1 + [H] (hydrogen atom) | 4.052 |
| C-H | CN1C[CH]C(C#N)C1 + [H] (hydrogen atom) | 4.293 |
| C-C | CN1C[CH]CC1 + [C]#N | 5.135 |

CC#CCN(C)C=CC1CCC1

| bond | radicals formed | bond dissociation enthalpy (eV) |
| --- | --- | --- |
| C-N | [CH2]C#CC + C[N]C=CC1CCC1 | 2.405 |
| C-N | CC#CC[N]C=CC1CCC1 + [CH3] (methyl radical) | 2.985 |
| C-H | CC#C[CH]N(C)C=CC1CCC1 + [H] (hydrogen atom) | 3.460 |
| C-H | CC#CCN(C)C=C[C]1CCC1 + [H] (hydrogen atom) | 3.645 |
| C-H | [CH2]C#CCN(C)C=CC1CCC1 + [H] (hydrogen atom) | 3.943 |
| C-H | [CH2]N(C=CC1CCC1)CC#CC + [H] (hydrogen atom) | 4.003 |
| C-N | CC#CC[N]C + [CH]=CC1CCC1 | 4.202 |
| C-H | CC#CCN(C)C=CC1C[CH]C1 + [H] (hydrogen atom) | 4.350 |
| C-H | CC#CCN(C)C=CC1[CH]CC1 + [H] (hydrogen atom) | 4.360 |
| C-C | [CH]=CN(C)CC#CC + [CH]1CCC1 | 4.485 |
| C-H | CC#CCN(C)[C]=CC1CCC1 + [H] (hydrogen atom) | 4.654 |
| C-H | CC#CCN(C)C=[C]C1CCC1 + [H] (hydrogen atom) | 4.759 |
| C-C | [C]#CC + [CH2]N(C)C=CC1CCC1 | 4.956 |
| C-C | [CH3] (methyl radical) + [C]#CCN(C)C=CC1CCC1 | 5.405 |

C1CCc2nsnc2C1

| bond | radicals formed | bond dissociation enthalpy (eV) |
| --- | --- | --- |
| C-H | [CH]1CCCc2nsnc21 + [H] (hydrogen atom) | 3.806 |
| C-H | [CH]1CCc2nsnc2C1 + [H] (hydrogen atom) | 4.301 |

COc1c(C(C)=O)cccc1C1CC1

| bond | radicals formed | bond dissociation enthalpy (eV) |
| --- | --- | --- |
| C-O | [CH3] (methyl radical) + CC(=O)c1cccc(C2CC2)c1[O] | 2.569 |
| C-C | COc1c([C]=O)cccc1C1CC1 + [CH3] (methyl radical) | 3.634 |
| C-C | COc1[c]cccc1C1CC1 + C[C]=O (acetyl radical) | 4.057 |
| C-H | [CH2]C(=O)c1cccc(C2CC2)c1OC + [H] (hydrogen atom) | 4.142 |
| C-O | C[O] (methoxy radical) + CC(=O)c1[c]c(C2CC2)ccc1 | 4.166 |
| C-H | COc1c([C]2CC2)cccc1C(C)=O + [H] (hydrogen atom) | 4.230 |
| C-H | [CH2]Oc1c(C(C)=O)cccc1C1CC1 + [H] (hydrogen atom) | 4.232 |
| C-H | COc1c(C(C)=O)cccc1C1[CH]C1 + [H] (hydrogen atom) | 4.690 |
| C-C | COc1[c]cccc1C(C)=O + [CH]1CC1 | 4.740 |
| C-H | COc1c(C2CC2)[c]ccc1C(C)=O + [H] (hydrogen atom) | 4.845 |
| C-H | COc1c(C(C)=O)[c]ccc1C1CC1 + [H] (hydrogen atom) | 4.889 |
| C-H | COc1c(C(C)=O)c[c]cc1C1CC1 + [H] (hydrogen atom) | 4.902 |

C=Cc1nccnc1CC1Cc2cc(SC)nc(SCCN)c2C1

| bond | radicals formed | bond dissociation enthalpy (eV) |
| --- | --- | --- |
| C-S | C=Cc1nccnc1CC1Cc2cc([S])nc(SCCN)c2C1 + [CH3] (methyl radical) | 3.079 |
| C-S | C=Cc1nccnc1CC1Cc2cc(SC)nc([S])c2C1 + [CH2]CN | 3.110 |
| C-C | [CH2]Sc1nc(SC)cc2c1CC(Cc1nccnc1C=C)C2 + [CH2]N | 3.300 |
| C-C | [CH2]c1nccnc1C=C + CSc1cc2c(c(SCCN)n1)C[CH]C2 | 3.355 |
| C-N | [CH2]CSc1nc(SC)cc2c1CC(Cc1nccnc1C=C)C2 + [NH2] (amino radical) | 3.657 |
| C-S | C=Cc1nccnc1CC1Cc2c[c]nc(SCCN)c2C1 + C[S] | 3.659 |
| C-S | C=Cc1nccnc1CC1Cc2[c]nc(SC)cc2C1 + NCC[S] | 3.731 |
| C-H | C=Cc1nccnc1[CH]C1Cc2cc(SC)nc(SCCN)c2C1 + [H] (hydrogen atom) | 3.806 |
| C-H | C=Cc1nccnc1CC1[CH]c2c(cc(SC)nc2SCCN)C1 + [H] (hydrogen atom) | 3.808 |
| C-H | C=Cc1nccnc1CC1[CH]c2cc(SC)nc(SCCN)c2C1 + [H] (hydrogen atom) | 3.831 |
| C-H | C=Cc1nccnc1CC1Cc2cc(SC)nc(SC[CH]N)c2C1 + [H] (hydrogen atom) | 3.914 |
| C-H | C=Cc1nccnc1CC1Cc2cc(SC)nc(S[CH]CN)c2C1 + [H] (hydrogen atom) | 4.051 |
| C-H | [CH2]Sc1cc2c(c(SCCN)n1)CC(Cc1nccnc1C=C)C2 + [H] (hydrogen atom) | 4.071 |
| C-H | C=Cc1nccnc1C[C]1Cc2cc(SC)nc(SCCN)c2C1 + [H] (hydrogen atom) | 4.153 |
| C-C | C=Cc1[c]nccn1 + [CH2]C1Cc2cc(SC)nc(SCCN)c2C1 | 4.257 |
| N-H | C=Cc1nccnc1CC1Cc2cc(SC)nc(SCC[NH])c2C1 + [H] (hydrogen atom) | 4.366 |
| C-H | C=[C]c1nccnc1CC1Cc2cc(SC)nc(SCCN)c2C1 + [H] (hydrogen atom) | 4.480 |
| C-H | C=Cc1n[c]cnc1CC1Cc2cc(SC)nc(SCCN)c2C1 + [H] (hydrogen atom) | 4.639 |
| C-H | C=Cc1nc[c]nc1CC1Cc2cc(SC)nc(SCCN)c2C1 + [H] (hydrogen atom) | 4.666 |
| C-C | [CH]=C (vinyl radical) + CSc1cc2c(c(SCCN)n1)CC(Cc1[c]nccn1)C2 | 4.802 |
| C-H | [CH]=Cc1nccnc1CC1Cc2cc(SC)nc(SCCN)c2C1 + [H] (hydrogen atom) | 4.916 |
| C-H | C=Cc1nccnc1CC1Cc2[c]c(SC)nc(SCCN)c2C1 + [H] (hydrogen atom) | 4.960 |

C=CCC(C#N)c1ccccc1

| bond | radicals formed | bond dissociation enthalpy (eV) |
| --- | --- | --- |
| C-C | [CH2]C=C (allyl radical) + N#C[CH]c1ccccc1 | 2.468 |
| C-H | C=CC[C](C#N)c1ccccc1 + [H] (hydrogen atom) | 3.548 |
| C-H | C=C[CH]C(C#N)c1ccccc1 + [H] (hydrogen atom) | 3.795 |
| C-C | C=CC[CH]C#N + [c]1ccccc1 (phenyl radical) | 4.104 |
| C-C | [CH]=C (vinyl radical) + [CH2]C(C#N)c1ccccc1 | 4.448 |
| C-C | C=CC[CH]c1ccccc1 + [C]#N | 4.667 |
| C-H | C=[C]CC(C#N)c1ccccc1 + [H] (hydrogen atom) | 4.711 |
| C-H | [CH]=CCC(C#N)c1ccccc1 + [H] (hydrogen atom) | 4.838 |
| C-H | C=CCC(C#N)c1[c]cccc1 + [H] (hydrogen atom) | 4.890 |
| C-H | C=CCC(C#N)c1c[c]ccc1 + [H] (hydrogen atom) | 4.895 |
| C-H | C=CCC(C#N)c1cc[c]cc1 + [H] (hydrogen atom) | 4.906 |